# Conformers (calculated, gas phase, atoms numbered as in the SMILES, hydrogens last, ±0.1 kcal/mol)

## OCC[C@@H]1CCCN[C@@H](C(F)F)[C@@]1(O)/N=C\c1ccccc1

| conformer | shape | relative energy (kcal/mol) |
| --- | --- | --- |
| 1 | H23-O1-C2-C3 60°; O1-C2-C3-C4 177°; C2-C3-C4-C5 -78°; N8-C9-C10-F11 -71°; C9-C13-O14-H38 124° | 0.00 |
| 2 | H23-O1-C2-C3 79°; O1-C2-C3-C4 -53°; C2-C3-C4-C5 78°; N8-C9-C10-F11 63°; C9-C13-O14-H38 -34°; hydrogen bond O1-H···O14 2.07 Å; hydrogen bond O14-H···N8 2.02 Å | 1.26 |
| 3 | H23-O1-C2-C3 54°; O1-C2-C3-C4 -175°; C2-C3-C4-C5 -52°; N8-C9-C10-F11 -166°; C9-C13-O14-H38 54°; hydrogen bond N8-H···N15 2.17 Å | 2.31 |
| 4 | H23-O1-C2-C3 -59°; O1-C2-C3-C4 79°; C2-C3-C4-C5 54°; N8-C9-C10-F11 -156°; C9-C13-O14-H38 -40°; hydrogen bond O1-H···O14 1.82 Å; hydrogen bond O14-H···N8 2.04 Å | 3.31 |

## OCC[C@@H]1CCCN[C@@H](C(F)F)[C@]1(O)/N=C/c1ccccc1

| conformer | shape | relative energy (kcal/mol) |
| --- | --- | --- |
| 1 | H23-O1-C2-C3 -177°; O1-C2-C3-C4 -74°; C2-C3-C4-C5 -157°; N8-C9-C10-F11 179°; C9-C13-O14-H38 176°; hydrogen bond O14-H···O1 1.76 Å | 0.00 |
| 2 | H23-O1-C2-C3 176°; O1-C2-C3-C4 82°; C2-C3-C4-C5 -55°; N8-C9-C10-F11 -65°; C9-C13-O14-H38 28°; hydrogen bond O14-H···N8 1.96 Å | 0.52 |
| 3 | H23-O1-C2-C3 -54°; O1-C2-C3-C4 -60°; C2-C3-C4-C5 -76°; N8-C9-C10-F11 64°; C9-C13-O14-H38 -38° | 1.45 |
| 4 | H23-O1-C2-C3 -86°; O1-C2-C3-C4 65°; C2-C3-C4-C5 65°; N8-C9-C10-F11 -61°; C9-C13-O14-H38 -174°; hydrogen bond O1-H···N15 2.08 Å; hydrogen bond O14-H···O1 1.93 Å | 3.97 |
| 5 | H23-O1-C2-C3 178°; O1-C2-C3-C4 -93°; C2-C3-C4-C5 42°; N8-C9-C10-F11 66°; C9-C13-O14-H38 -41° | 4.22 |

## CC[C@@H]1CCC(=O)[C@@H](C(F)(F)F)C1

| conformer | shape | relative energy (kcal/mol) |
| --- | --- | --- |
| 1 | C1-C2-C3-C4 -175°; C6-C8-C9-F10 -57° | 0.00 |
| 2 | C1-C2-C3-C4 -65°; C6-C8-C9-F10 63° | 0.01 |
| 3 | C1-C2-C3-C4 -176°; C6-C8-C9-F10 63° | 0.69 |
| 4 | C1-C2-C3-C4 -62°; C6-C8-C9-F10 -178° | 0.79 |
| 5 | C1-C2-C3-C4 61°; C6-C8-C9-F10 -58° | 1.00 |

## O=S(=O)(c1cccnc1)c1nnc[nH]1

| conformer | shape | relative energy (kcal/mol) |
| --- | --- | --- |
| 1 | O1-S2-C4-C5 28°; O1-S2-C10-N11 -55° | 0.00 |
| 2 | O1-S2-C4-C5 17°; O1-S2-C10-N11 -170° | 0.65 |

## CC(=O)CC(=O)C[C@@H](O)[C@@H]1CO1

| conformer | shape | relative energy (kcal/mol) |
| --- | --- | --- |
| 1 | C1-C2-C4-C5 -85°; C2-C4-C5-O6 21°; C4-C5-C7-C8 80°; C5-C7-C8-O9 -71°; C7-C8-O9-H21 163°; hydrogen bond O9-H···O12 2.15 Å | 0.00 |
| 2 | C1-C2-C4-C5 88°; C2-C4-C5-O6 -88°; C4-C5-C7-C8 -171°; C5-C7-C8-O9 170°; C7-C8-O9-H21 165°; hydrogen bond O9-H···O12 2.17 Å | 0.22 |
| 3 | C1-C2-C4-C5 -167°; C2-C4-C5-O6 -101°; C4-C5-C7-C8 -49°; C5-C7-C8-O9 68°; C7-C8-O9-H21 165°; hydrogen bond O9-H···O12 2.18 Å | 0.33 |
| 4 | C1-C2-C4-C5 77°; C2-C4-C5-O6 -15°; C4-C5-C7-C8 166°; C5-C7-C8-O9 64°; C7-C8-O9-H21 -60°; hydrogen bond O9-H···O6 2.09 Å | 0.60 |
| 5 | C1-C2-C4-C5 -176°; C2-C4-C5-O6 117°; C4-C5-C7-C8 -141°; C5-C7-C8-O9 -65°; C7-C8-O9-H21 47°; hydrogen bond O9-H···O6 2.02 Å | 1.12 |

## CC(=O)CC(=O)C[C@@H](O)[C@H]1CO1

| conformer | shape | relative energy (kcal/mol) |
| --- | --- | --- |
| 1 | C1-C2-C4-C5 -91°; C2-C4-C5-O6 88°; C4-C5-C7-C8 166°; C5-C7-C8-O9 168°; C7-C8-O9-H21 175° | 0.00 |
| 2 | C1-C2-C4-C5 160°; C2-C4-C5-O6 -118°; C4-C5-C7-C8 35°; C5-C7-C8-O9 52°; C7-C8-O9-H21 75°; hydrogen bond O9-H···O12 2.24 Å | 0.04 |
| 3 | C1-C2-C4-C5 140°; C2-C4-C5-O6 -118°; C4-C5-C7-C8 40°; C5-C7-C8-O9 51°; C7-C8-O9-H21 74°; hydrogen bond O9-H···O12 2.26 Å | 0.06 |
| 4 | C1-C2-C4-C5 -172°; C2-C4-C5-O6 113°; C4-C5-C7-C8 -99°; C5-C7-C8-O9 63°; C7-C8-O9-H21 178° | 0.40 |
| 5 | C1-C2-C4-C5 167°; C2-C4-C5-O6 -100°; C4-C5-C7-C8 -179°; C5-C7-C8-O9 168°; C7-C8-O9-H21 78°; hydrogen bond O9-H···O12 2.21 Å | 0.46 |